# Conformers, computed (isolated molecules, atoms numbered as in the SMILES, hydrogens last, from a machine-learned potential, ±0.1 kcal/mol)

## C=C(C)c1cccc(/C=C/CC#N)c1

conformer,shape,energy above the lowest (kcal/mol)
1,C1-C2-C4-C5 155°; C7-C8-C9-C10 12°; C9-C10-C11-C12 1°,0.00
2,C1-C2-C4-C5 -27°; C7-C8-C9-C10 165°; C9-C10-C11-C12 0°,0.02
3,C1-C2-C4-C5 -152°; C7-C8-C9-C10 163°; C9-C10-C11-C12 -1°,0.04
4,C1-C2-C4-C5 27°; C7-C8-C9-C10 -163°; C9-C10-C11-C12 123°,0.67
5,C1-C2-C4-C5 150°; C7-C8-C9-C10 164°; C9-C10-C11-C12 -124°,0.73

## C=C(C)c1cccc(/C=C\CC#N)c1

conformer,shape,energy above the lowest (kcal/mol)
1,C1-C2-C4-C5 -29°; C7-C8-C9-C10 139°; C9-C10-C11-C12 99°,0.00
2,C1-C2-C4-C5 28°; C7-C8-C9-C10 138°; C9-C10-C11-C12 100°,0.04
3,C1-C2-C4-C5 162°; C7-C8-C9-C10 -135°; C9-C10-C11-C12 -101°,0.12
4,C1-C2-C4-C5 151°; C7-C8-C9-C10 -43°; C9-C10-C11-C12 103°,0.67
5,C1-C2-C4-C5 153°; C7-C8-C9-C10 44°; C9-C10-C11-C12 -104°,0.79

## NS(=O)(=O)c1oc(S)nc1NC(=O)c1cnccn1

conformer,shape,energy above the lowest (kcal/mol)
1,H20-N1-S2-O3 176°; N1-S2-C5-O6 95°; O6-C7-S8-H22 -178°; N9-C10-N11-C12 -134°; C10-N11-C12-O13 -2°; hydrogen bond N1-H···O13 2.02 Å,0.00
2,H20-N1-S2-O3 30°; N1-S2-C5-O6 -90°; O6-C7-S8-H22 -3°; N9-C10-N11-C12 135°; C10-N11-C12-O13 4°; hydrogen bond N1-H···O13 2.11 Å,1.60
3,H20-N1-S2-O3 -165°; N1-S2-C5-O6 89°; O6-C7-S8-H22 -179°; N9-C10-N11-C12 -134°; C10-N11-C12-O13 -3°; hydrogen bond N1-H···O13 2.12 Å,1.62